Bonds broken and formed, calculated (gas phase, 298.15 K, bond dissociation enthalpies in kJ/mol, machine-learned potential, ±2 kJ/mol)

CC(=O)C1CC(C#N)C(=O)O1 + N -> CC(N)=O + N#CC1CCOC1=O; broken C-C in CC(=O)C1CC(C#N)C(=O)O1 337, N-H in N 449; formed C-N in CC(N)=O 410, C-H in N#CC1CCOC1=O 409; ΔH 786 - 819 = -33 kJ/mol